**Bond dissociation enthalpies, computed (gas phase, 298.15 K, ±0.02 eV)**

**CC(=O)CC#CS**

| bond | radicals formed | bond dissociation enthalpy (eV) |
| --- | --- | --- |
| C-C | methyl radical, [CH3] + O=[C]CC#CS | 3.729 |
| C-C | acetyl radical, C[C]=O + [CH2]C#CS | 3.016 |
| C-C | [CH2]C(C)=O + [C]#CS | 4.753 |
| C-S | [C]#CCC(C)=O + sulfanyl radical, [SH] | 4.687 |
| C-H | [CH2]C(=O)CC#CS + hydrogen atom, [H] | 4.161 |
| C-H | CC(=O)[CH]C#CS + hydrogen atom, [H] | 3.523 |
| S-H | CC(=O)CC#C[S] + hydrogen atom, [H] | 3.284 |

**CC(=O)NC#CCCN**

| bond | radicals formed | bond dissociation enthalpy (eV) |
| --- | --- | --- |
| C-C | methyl radical, [CH3] + NCCC#CN[C]=O | 3.958 |
| C-N | acetyl radical, C[C]=O + [NH]C#CCCN | 3.379 |
| C-N | CC([NH])=O + [C]#CCCN | 5.436 |
| C-C | [C]#CNC(C)=O + [CH2]CN | 4.959 |
| C-C | [CH2]C#CNC(C)=O + [CH2]N | 3.063 |
| C-N | [CH2]CC#CNC(C)=O + amino radical, [NH2] | 3.784 |
| C-H | [CH2]C(=O)NC#CCCN + hydrogen atom, [H] | 4.267 |
| N-H | CC(=O)[N]C#CCCN + hydrogen atom, [H] | 3.999 |
| C-H | CC(=O)NC#C[CH]CN + hydrogen atom, [H] | 3.851 |
| C-H | CC(=O)NC#CC[CH]N + hydrogen atom, [H] | 4.010 |
| N-H | CC(=O)NC#CCC[NH] + hydrogen atom, [H] | 4.350 |

**CC(=O)NCC#CCO**

| bond | radicals formed | bond dissociation enthalpy (eV) |
| --- | --- | --- |
| C-C | methyl radical, [CH3] + O=[C]NCC#CCO | 3.850 |
| C-N | acetyl radical, C[C]=O + [NH]CC#CCO | 4.184 |
| C-N | CC([NH])=O + [CH2]C#CCO | 3.573 |
| C-C | [CH2]NC(C)=O + [C]#CCO | 5.050 |
| C-C | [C]#CCNC(C)=O + [CH2]O | 5.203 |
| C-O | [CH2]C#CCNC(C)=O + hydroxyl radical, [OH] | 3.507 |
| C-H | [CH2]C(=O)NCC#CCO + hydrogen atom, [H] | 4.274 |
| N-H | CC(=O)[N]CC#CCO + hydrogen atom, [H] | 4.699 |
| C-H | CC(=O)N[CH]C#CCO + hydrogen atom, [H] | 3.546 |
| C-H | CC(=O)NCC#C[CH]O + hydrogen atom, [H] | 3.630 |
| O-H | CC(=O)NCC#CC[O] + hydrogen atom, [H] | 4.613 |